# Enthalpies of isomers of C8H7N3O5, computed (gas phase, 298.15 K, machine-learned potential, ±3 kJ/mol)

| isomer | enthalpy above the lowest of these (kJ/mol) |
| --- | --- |
| CC(=O)Oc1cc(C(C)=O)nc([N+](=O)[O-])n1 | 0.0 |
| O=C(NC[N+](=O)[O-])c1cccc([N+](=O)[O-])c1 | 206.1 |
| O=C(C[N+](=O)[O-])Nc1cccc([N+](=O)[O-])c1 | 215.5 |